Calculated positions (Å), relaxed molecules. Atoms in no particular order

atom	x (Å)	y (Å)	z (Å)
C1	-0.839	1.483	-0.208
C2	-0.266	-2.252	2.162
C3	-1.137	2.849	0.360
O4	1.425	0.255	-2.699
F5	-0.281	3.129	1.356
H6	-1.131	0.346	-3.295
H7	2.496	0.424	-0.205
H8	1.694	-1.784	-1.132
H9	-1.105	0.750	0.554
C10	0.982	-0.825	0.650
C11	-0.112	-3.323	1.290
C12	1.138	-1.912	-0.213
C13	-1.682	1.175	-1.445
C14	0.594	-3.151	0.105
H15	0.728	-3.983	-0.571
H16	1.683	1.119	1.193
H17	1.065	2.305	-0.822
N18	-0.812	0.681	-2.399
F19	-2.366	2.937	0.851
F20	-0.991	3.807	-0.563
H21	-0.805	-2.378	3.090
C22	0.280	-1.012	1.842
C23	1.531	0.529	0.290
O24	-2.868	1.299	-1.575
C25	0.519	0.679	-2.029
C26	0.619	1.322	-0.654
H27	0.171	-0.183	2.531
H28	-0.533	-4.288	1.537

Bonds of each atom but hydrogen, with their lengths:
C1: C3 1.509, H9 1.090, C13 1.528, C26 1.533
C2: C11 1.390, H21 1.081, C22 1.392
C3: C1 1.509, F5 1.343, F19 1.326, F20 1.338
O4: C25 1.204
F5: C3 1.343
C10: C12 1.397, C22 1.396, C23 1.505
C11: C2 1.390, C14 1.390, H28 1.081
C12: H8 1.082, C10 1.397, C14 1.390
C13: C1 1.528, N18 1.382, O24 1.200
C14: C11 1.390, C12 1.390, H15 1.080
N18: H6 1.008, C13 1.382, C25 1.381
F19: C3 1.326
F20: C3 1.338
C22: C2 1.392, C10 1.396, H27 1.083
C23: H7 1.090, C10 1.505, H16 1.089, C26 1.534
O24: C13 1.200
C25: O4 1.204, N18 1.381, C26 1.521
C26: C1 1.533, H17 1.092, C23 1.534, C25 1.521

Double bonds: O4=C25, C13=O24
Aromatic bonds: C2:C11, C2:C22, C10:C12, C10:C22, C11:C14, C12:C14

SMILES: O=C1NC(=O)[C@H](C(F)(F)F)[C@H]1Cc1ccccc1

Atoms in the order of the SMILES: O4, C25, N18, C13, O24, C1, C3, F20, F19, F5, C26, C23, C10, C22, C2, C11, C14, C12

atom	x (Å)	y (Å)	z (Å)
H1	-3.791	-2.498	0.236
C2	-0.715	-1.090	0.349
C3	1.319	2.993	-1.090
H4	-2.631	-0.513	1.143
C5	-2.731	-2.365	0.066
C6	-0.818	-3.163	-0.858
C7	1.446	0.042	1.237
H8	1.957	-0.899	1.102
H9	1.231	0.310	-0.951
H10	0.898	2.751	0.947
H11	0.981	-2.039	-0.608
C12	-0.078	-2.087	-0.391
N13	-2.127	-3.319	-0.645
C14	1.035	0.790	-0.001
H15	-0.622	0.763	1.464
H16	1.502	2.538	-2.053
C17	1.346	4.420	-1.037
C18	-0.007	0.099	0.872
H19	-0.335	-3.942	-1.434
C20	1.077	2.253	0.001
N21	1.370	5.578	-1.010
C22	-2.079	-1.249	0.577
H23	1.772	0.625	2.084

Bonds of each atom but hydrogen, with their lengths:
C2: C12 1.395, C18 1.479, C22 1.392
C3: H16 1.081, C17 1.428, C20 1.340
C5: H1 1.082, N13 1.334, C22 1.390
C6: C12 1.387, N13 1.335, H19 1.083
C7: H8 1.079, C14 1.504, C18 1.499, H23 1.079
C12: C2 1.395, C6 1.387, H11 1.082
N13: C5 1.334, C6 1.335
C14: C7 1.504, H9 1.082, C18 1.525, C20 1.464
C17: C3 1.428, N21 1.159
C18: C2 1.479, C7 1.499, C14 1.525, H15 1.081
C20: C3 1.340, H10 1.084, C14 1.464
N21: C17 1.159
C22: C2 1.392, H4 1.080, C5 1.390

Double bond: C3=C20
Triple bond: C17#N21
Aromatic bonds: C2:C12, C2:C22, C5:N13, C5:C22, C6:C12, C6:N13

SMILES: N#C/C=C/[C@H]1C[C@@H]1c1ccncc1

Atoms in the order of the SMILES: N21, C17, C3, C20, C14, C7, C18, C2, C12, C6, N13, C5, C22